## Conformers, computed (isolated molecules, atoms numbered as in the SMILES, hydrogens last, from a machine-learned potential, ±0.004 eV)

### COC(=O)c1cc(C)cn1Cc1nnc(C(F)F)n1C

conformer: shape | ΔE (eV)
- 1: C1-O2-C3-O4 -1°; O2-C3-C5-C6 -10°; C9-N10-C11-C12 -60°; N10-C11-C12-N13 110°; N14-C15-C16-F17 -124° | 0.000
- 2: C1-O2-C3-O4 0°; O2-C3-C5-C6 -9°; C9-N10-C11-C12 -60°; N10-C11-C12-N13 113°; N14-C15-C16-F17 -122° | 0.017
- 3: C1-O2-C3-O4 0°; O2-C3-C5-C6 -1°; C9-N10-C11-C12 95°; N10-C11-C12-N13 -49°; N14-C15-C16-F17 -123° | 0.066
- 4: C1-O2-C3-O4 1°; O2-C3-C5-C6 -3°; C9-N10-C11-C12 83°; N10-C11-C12-N13 -60°; N14-C15-C16-F17 -124° | 0.072

### COC(=O)c1cc(/C=C/C(=O)O)c(Cl)c([N+](=O)[O-])c1

- 1: C1-O2-C3-O4 0°; O2-C3-C5-C6 179°; C6-C7-C8-C9 24°; C8-C9-C10-O11 0°; C9-C10-O12-H26 -180° | 0.000
- 2: C1-O2-C3-O4 0°; O2-C3-C5-C6 -1°; C6-C7-C8-C9 25°; C8-C9-C10-O11 0°; C9-C10-O12-H26 180° | 0.013
- 3: C1-O2-C3-O4 0°; O2-C3-C5-C6 -179°; C6-C7-C8-C9 28°; C8-C9-C10-O11 -179°; C9-C10-O12-H26 -180° | 0.014
- 4: C1-O2-C3-O4 0°; O2-C3-C5-C6 1°; C6-C7-C8-C9 157°; C8-C9-C10-O11 -2°; C9-C10-O12-H26 180° | 0.095